# Bond dissociation enthalpies (calculated, isolated molecules, 298.15 K, ±0.5 kcal/mol)

## COC1CCCCC1C(N)=O

bond: radicals formed | bond dissociation enthalpy (kcal/mol)
C-O: methyl radical, [CH3] + NC(=O)C1CCCCC1[O] | 83.2
C-C: COC1[CH]CCCC1 + N[C]=O | 88.1
C-O: methoxy radical, C[O] + NC(=O)C1[CH]CCCC1 | 88.1
C-H: COC1CCCC[C]1C(N)=O + hydrogen atom, [H] | 93.1
C-H: CO[C]1CCCCC1C(N)=O + hydrogen atom, [H] | 94.8
C-H: [CH2]OC1CCCCC1C(N)=O + hydrogen atom, [H] | 95.8
C-H: COC1C[CH]CCC1C(N)=O + hydrogen atom, [H] | 99.1
C-H: COC1CCC[CH]C1C(N)=O + hydrogen atom, [H] | 99.2
C-H: COC1CC[CH]CC1C(N)=O + hydrogen atom, [H] | 99.3
C-N: COC1CCCCC1[C]=O + amino radical, [NH2] | 99.7
C-H: COC1[CH]CCCC1C(N)=O + hydrogen atom, [H] | 99.7
N-H: COC1CCCCC1C([NH])=O + hydrogen atom, [H] | 112.4

## COC1CCCCC1C1CC1

C-O: methyl radical, [CH3] + [O]C1CCCCC1C1CC1 | 83.0
C-O: methoxy radical, C[O] + [CH]1CCCCC1C1CC1 | 86.4
C-H: [CH2]OC1CCCCC1C1CC1 + hydrogen atom, [H] | 95.3
C-H: CO[C]1CCCCC1C1CC1 + hydrogen atom, [H] | 95.9
C-H: COC1CCCC[C]1C1CC1 + hydrogen atom, [H] | 97.1
C-C: COC1[CH]CCCC1 + [CH]1CC1 | 98.4
C-H: COC1CC[CH]CC1C1CC1 + hydrogen atom, [H] | 98.8
C-H: COC1[CH]CCCC1C1CC1 + hydrogen atom, [H] | 99.3
C-H: COC1C[CH]CCC1C1CC1 + hydrogen atom, [H] | 99.3
C-H: COC1CCC[CH]C1C1CC1 + hydrogen atom, [H] | 99.5
C-H: COC1CCCCC1[C]1CC1 + hydrogen atom, [H] | 106.5
C-H: COC1CCCCC1C1[CH]C1 + hydrogen atom, [H] | 108.7

## COC1CCCCC1Cl

C-O: methyl radical, [CH3] + [O]C1CCCCC1Cl | 83.5
C-O: methoxy radical, C[O] + ClC1[CH]CCCC1 | 84.6
C-Cl: COC1[CH]CCCC1 + chlorine atom, [Cl] | 85.6
C-H: CO[C]1CCCCC1Cl + hydrogen atom, [H] | 91.3
C-H: [CH2]OC1CCCCC1Cl + hydrogen atom, [H] | 95.9
C-H: COC1CCCC[C]1Cl + hydrogen atom, [H] | 97.1
C-H: COC1CCC[CH]C1Cl + hydrogen atom, [H] | 98.4
C-H: COC1C[CH]CCC1Cl + hydrogen atom, [H] | 99.4
C-H: COC1CC[CH]CC1Cl + hydrogen atom, [H] | 99.5
C-H: COC1[CH]CCCC1Cl + hydrogen atom, [H] | 99.6

## COC1CCCCC1N(C)C

C-N: C[N]C1CCCCC1OC + methyl radical, [CH3] | 75.8
C-N: COC1[CH]CCCC1 + C[N]C | 77.3
C-O: methyl radical, [CH3] + CN(C)C1CCCCC1[O] | 78.5
C-O: methoxy radical, C[O] + CN(C)C1[CH]CCCC1 | 85.6
C-H: [CH2]N(C)C1CCCCC1OC + hydrogen atom, [H] | 91.5
C-H: COC1CCCC[C]1N(C)C + hydrogen atom, [H] | 91.7
C-H: CO[C]1CCCCC1N(C)C + hydrogen atom, [H] | 94.8
C-H: [CH2]OC1CCCCC1N(C)C + hydrogen atom, [H] | 95.4
C-H: COC1CCC[CH]C1N(C)C + hydrogen atom, [H] | 98.8
C-H: COC1CC[CH]CC1N(C)C + hydrogen atom, [H] | 99.0
C-H: COC1C[CH]CCC1N(C)C + hydrogen atom, [H] | 99.0
C-H: COC1[CH]CCCC1N(C)C + hydrogen atom, [H] | 99.1

## COC1CCCCC1NC(C)=O

C-O: methyl radical, [CH3] + CC(=O)NC1CCCCC1[O] | 83.8
C-C: COC1CCCCC1N[C]=O + methyl radical, [CH3] | 88.1
C-O: methoxy radical, C[O] + CC(=O)NC1[CH]CCCC1 | 88.2
C-H: COC1CCCC[C]1NC(C)=O + hydrogen atom, [H] | 95.2
C-H: [CH2]OC1CCCCC1NC(C)=O + hydrogen atom, [H] | 95.9
C-H: CO[C]1CCCCC1NC(C)=O + hydrogen atom, [H] | 96.9
C-N: COC1CCCCC1[NH] + acetyl radical, C[C]=O | 97.4
C-N: COC1[CH]CCCC1 + CC([NH])=O | 98.4
C-H: [CH2]C(=O)NC1CCCCC1OC + hydrogen atom, [H] | 98.4
C-H: COC1CC[CH]CC1NC(C)=O + hydrogen atom, [H] | 99.2
C-H: COC1[CH]CCCC1NC(C)=O + hydrogen atom, [H] | 99.3
C-H: COC1C[CH]CCC1NC(C)=O + hydrogen atom, [H] | 99.6
C-H: COC1CCC[CH]C1NC(C)=O + hydrogen atom, [H] | 100.5
N-H: COC1CCCCC1[N]C(C)=O + hydrogen atom, [H] | 107.9

## COC1CCCCC1O

C-O: methyl radical, [CH3] + [O]C1CCCCC1O | 83.9
C-O: methoxy radical, C[O] + OC1[CH]CCCC1 | 89.0
C-H: COC1CCCC[C]1O + hydrogen atom, [H] | 94.2
C-H: [CH2]OC1CCCCC1O + hydrogen atom, [H] | 95.8
C-H: CO[C]1CCCCC1O + hydrogen atom, [H] | 96.7
C-O: COC1[CH]CCCC1 + hydroxyl radical, [OH] | 98.3
C-H: COC1C[CH]CCC1O + hydrogen atom, [H] | 99.1
C-H: COC1CC[CH]CC1O + hydrogen atom, [H] | 99.2
C-H: COC1[CH]CCCC1O + hydrogen atom, [H] | 99.7
C-H: COC1CCC[CH]C1O + hydrogen atom, [H] | 100.1
O-H: COC1CCCCC1[O] + hydrogen atom, [H] | 106.2

## COC1CCCCC1OC

C-O: methyl radical, [CH3] + COC1CCCCC1[O] | 80.8
C-O: methoxy radical, C[O] + COC1[CH]CCCC1 | 85.8
C-H: CO[C]1CCCCC1OC + hydrogen atom, [H] | 94.4
C-H: [CH2]OC1CCCCC1OC + hydrogen atom, [H] | 95.4
C-H: COC1C[CH]CCC1OC + hydrogen atom, [H] | 99.1
C-H: COC1[CH]CCCC1OC + hydrogen atom, [H] | 99.5

## COC1CCCCC1OC(C)=O

C-O: methyl radical, [CH3] + CC(=O)OC1CCCCC1[O] | 83.4
C-O: methoxy radical, C[O] + CC(=O)OC1[CH]CCCC1 | 86.2
C-O: COC1[CH]CCCC1 + CC([O])=O | 90.1
C-C: COC1CCCCC1O[C]=O + methyl radical, [CH3] | 93.1
C-H: CO[C]1CCCCC1OC(C)=O + hydrogen atom, [H] | 94.3
C-H: [CH2]OC1CCCCC1OC(C)=O + hydrogen atom, [H] | 95.4
C-O: COC1CCCCC1[O] + acetyl radical, C[C]=O | 98.0
C-H: COC1C[CH]CCC1OC(C)=O + hydrogen atom, [H] | 98.1
C-H: [CH2]C(=O)OC1CCCCC1OC + hydrogen atom, [H] | 98.5
C-H: COC1CC[CH]CC1OC(C)=O + hydrogen atom, [H] | 98.9
C-H: COC1CCC[CH]C1OC(C)=O + hydrogen atom, [H] | 99.4
C-H: COC1CCCC[C]1OC(C)=O + hydrogen atom, [H] | 99.4
C-H: COC1[CH]CCCC1OC(C)=O + hydrogen atom, [H] | 99.5